Bond strengths of COC(=O)N1CCC(S(C)(=O)=O)C1, calculated (gas phase, 298.15 K, machine-learned potential, ±2 kJ/mol)

| bond | radicals formed | bond dissociation enthalpy (kJ/mol) |
| --- | --- | --- |
| C-S | COC(=O)N1C[CH]CC1 + C[S](=O)=O | 294 |
| C-S | COC(=O)N1CCC([S](=O)=O)C1 + [CH3] | 300 |
| C-O | [CH3] + CS(=O)(=O)C1CCN(C([O])=O)C1 | 366 |
| C-H | COC(=O)N1[CH]C(S(C)(=O)=O)CC1 + [H] | 373 |
| C-H | COC(=O)N1[CH]CC(S(C)(=O)=O)C1 + [H] | 388 |
| C-N | CO[C]=O + CS(=O)(=O)C1CC[N]C1 | 400 |
| C-H | COC(=O)N1C[CH]C(S(C)(=O)=O)C1 + [H] | 411 |
| C-H | COC(=O)N1CC[C](S(C)(=O)=O)C1 + [H] | 413 |
| C-H | [CH2]OC(=O)N1CCC(S(C)(=O)=O)C1 + [H] | 415 |
| C-O | C[O] + CS(=O)(=O)C1CCN([C]=O)C1 | 418 |
| C-H | [CH2]S(=O)(=O)C1CCN(C(=O)OC)C1 + [H] | 437 |